# Isomers of C8H14N2O, calculated (gas phase, 298.15 K, machine-learned potential, ±0.2 kcal/mol)

isomer	relative enthalpy (kcal/mol)
CN(C)/C=C/[C@H]1C[C@@H]1C(N)=O	0.0
CN(C)/C=C/[C@H]1C[C@H]1C(N)=O	0.4
CN(C)/C=C\[C@H]1C[C@@H]1C(N)=O	2.9
CN(C)/C=C\[C@H]1C[C@H]1C(N)=O	5.3